Bond dissociation enthalpies (calculated, gas phase, 298.15 K, ±0.02 eV)

O=S1(=O)CCC=C1c1ccc(C(F)(F)F)cc1

| bond | radicals formed | bond dissociation enthalpy (eV) |
| --- | --- | --- |
| C-C | O=S1(=O)[C]=CCC1 + FC(F)(F)c1cc[c]cc1 | 5.344 |
| C-F | O=S1(=O)CCC=C1c1ccc([C](F)F)cc1 + [F] | 5.095 |
| C-H | O=S1(=O)CCC=C1c1c[c]c(C(F)(F)F)cc1 + [H] | 4.955 |
| C-H | O=S1(=O)CCC=C1c1[c]cc(C(F)(F)F)cc1 + [H] | 4.904 |
| C-H | O=S1(=O)CC[C]=C1c1ccc(C(F)(F)F)cc1 + [H] | 4.839 |
| C-C | O=S1(=O)CCC=C1c1cc[c]cc1 + F[C](F)F | 4.786 |
| C-H | O=S1(=O)[CH]CC=C1c1ccc(C(F)(F)F)cc1 + [H] | 4.310 |
| C-H | O=S1(=O)C[CH]C=C1c1ccc(C(F)(F)F)cc1 + [H] | 3.541 |

CC(C)CC(C)C(C)C

| bond | radicals formed | bond dissociation enthalpy (eV) |
| --- | --- | --- |
| C-H | [CH2]C(C)CC(C)C(C)C + [H] | 4.412 |
| C-H | [CH2]C(C)C(C)CC(C)C + [H] | 4.383 |
| C-H | [CH2]C(CC(C)C)C(C)C + [H] | 4.380 |
| C-H | CC(C)[CH]C(C)C(C)C + [H] | 4.262 |
| C-H | C[C](CC(C)C)C(C)C + [H] | 4.169 |
| C-H | C[C](C)CC(C)C(C)C + [H] | 4.168 |
| C-H | C[C](C)C(C)CC(C)C + [H] | 4.146 |
| C-C | [CH3] + C[CH]CC(C)C(C)C | 3.806 |
| C-C | C[CH]C(C)CC(C)C + [CH3] | 3.779 |
| C-C | CC(C)[CH]CC(C)C + [CH3] | 3.759 |
| C-C | C[CH]C + [CH2]C(C)C(C)C | 3.755 |
| C-C | [CH2]C(C)C + C[CH]C(C)C | 3.732 |
| C-C | C[CH]CC(C)C + C[CH]C | 3.642 |

C=CSC(F)C=C

| bond | radicals formed | bond dissociation enthalpy (eV) |
| --- | --- | --- |
| C-H | [CH]=CC(F)SC=C + [H] | 4.866 |
| C-H | [CH]=CSC(F)C=C + [H] | 4.823 |
| C-H | C=[C]C(F)SC=C + [H] | 4.748 |
| C-H | C=[C]SC(F)C=C + [H] | 4.537 |
| C-C | C=CS[CH]F + [CH]=C | 4.244 |
| C-F | C=C[CH]SC=C + [F] | 4.093 |
| C-S | [CH]=C + C=CC(F)[S] | 3.704 |
| C-H | C=CS[C](F)C=C + [H] | 3.636 |
| C-S | C=C[S] + C=C[CH]F | 2.302 |

CC(C)(C)c1c[nH]c2cc(S(C)(=O)=O)ccc12

| bond | radicals formed | bond dissociation enthalpy (eV) |
| --- | --- | --- |
| C-H | CC(C)(C)c1[c][nH]c2cc(S(C)(=O)=O)ccc12 + [H] | 5.150 |
| C-H | CC(C)(C)c1c[nH]c2[c]c(S(C)(=O)=O)ccc12 + [H] | 5.000 |
| C-H | CC(C)(C)c1c[nH]c2cc(S(C)(=O)=O)[c]cc12 + [H] | 4.965 |
| C-H | CC(C)(C)c1c[nH]c2cc(S(C)(=O)=O)c[c]c12 + [H] | 4.867 |
| C-C | C[C](C)C + CS(=O)(=O)c1ccc2[c]c[nH]c2c1 | 4.644 |
| C-H | [CH2]S(=O)(=O)c1ccc2c(C(C)(C)C)c[nH]c2c1 + [H] | 4.507 |
| C-H | [CH2]C(C)(C)c1c[nH]c2cc(S(C)(=O)=O)ccc12 + [H] | 4.420 |
| N-H | CC(C)(C)C1=C[N]c2cc(S(C)(=O)=O)ccc21 + [H] | 4.008 |
| C-S | CC(C)(C)c1c[nH]c2c[c]ccc12 + C[S](=O)=O | 3.693 |
| C-C | [CH3] + C[C](C)c1c[nH]c2cc(S(C)(=O)=O)ccc12 | 3.356 |
| C-S | CC(C)(C)c1c[nH]c2cc([S](=O)=O)ccc12 + [CH3] | 3.095 |

C#CCN=CCN(C)C

| bond | radicals formed | bond dissociation enthalpy (eV) |
| --- | --- | --- |
| C-H | [C]#CCN=CCN(C)C + [H] | 5.782 |
| C-C | [C]#C + [CH2]N=CCN(C)C | 4.809 |
| C-H | C#CCN=[C]CN(C)C + [H] | 4.198 |
| C-H | C#CCN=CCN([CH2])C + [H] | 4.019 |
| C-C | [CH]=NCC#C + [CH2]N(C)C | 3.578 |
| C-H | C#C[CH]N=CCN(C)C + [H] | 3.544 |
| C-H | C#CCN=C[CH]N(C)C + [H] | 3.444 |
| C-N | C#CCN=CC[N]C + [CH3] | 3.426 |
| C-N | C#CCN=C[CH2] + C[N]C | 2.977 |
| C-N | C#C[CH2] + CN(C)CC=[N] | 2.654 |

O=CC(O)C(=O)OCO

| bond | radicals formed | bond dissociation enthalpy (eV) |
| --- | --- | --- |
| O-H | [O]C(C=O)C(=O)OCO + [H] | 4.759 |
| O-H | [O]COC(=O)C(O)C=O + [H] | 4.666 |
| C-O | [CH2]OC(=O)C(O)C=O + [OH] | 4.371 |
| C-H | O=CC(O)C(=O)O[CH]O + [H] | 4.275 |
| C-O | O=[C]C(O)C=O + [O]CO | 4.252 |
| C-O | [O]C(=O)C(O)C=O + [CH2]O | 4.093 |
| C-H | O=[C]C(O)C(=O)OCO + [H] | 3.930 |
| C-O | O=C[CH]C(=O)OCO + [OH] | 3.818 |
| C-H | O=C[C](O)C(=O)OCO + [H] | 3.286 |
| C-C | O=C[CH]O + O=[C]OCO | 3.051 |
| C-C | [CH]=O + O=C([CH]O)OCO | 2.826 |